Calculated bond dissociation enthalpies (isolated molecules, 298.15 K, from a machine-learned potential, ±0.5 kcal/mol):

COC(=O)C(C)CC(C)(C)C:

bond: radicals formed, bond dissociation enthalpy (kcal/mol)
- C-C: COC(=O)[CH]CC(C)(C)C + [CH3], 81.7
- C-C: C[CH]C(=O)OC + [CH2]C(C)(C)C, 81.7
- C-C: COC(=O)C(C)C[C](C)C + [CH3], 86.3
- C-C: [CH2]C(C)C(=O)OC + C[C](C)C, 86.5
- C-O: [CH3] + CC(CC(C)(C)C)C([O])=O, 87.4
- C-H: COC(=O)[C](C)CC(C)(C)C + [H], 89.7
- C-C: CO[C]=O + C[CH]CC(C)(C)C, 91.7
- C-H: [CH2]OC(=O)C(C)CC(C)(C)C + [H], 99.3
- C-H: COC(=O)C(C)[CH]C(C)(C)C + [H], 99.5
- C-O: C[O] + CC([C]=O)CC(C)(C)C, 100.7
- C-H: [CH2]C(CC(C)(C)C)C(=O)OC + [H], 102.5
- C-H: [CH2]C(C)(C)CC(C)C(=O)OC + [H], 102.5

COC(=O)C(C)CC(C)=O:

- C-C: C[CH]C(=O)OC + [CH2]C(C)=O, 78.1
- C-C: COC(=O)[CH]CC(C)=O + [CH3], 84.6
- C-C: [CH2]C(C)C(=O)OC + C[C]=O, 85.6
- C-C: COC(=O)C(C)C[C]=O + [CH3], 85.7
- C-O: [CH3] + CC(=O)CC(C)C([O])=O, 88.3
- C-H: COC(=O)[C](C)CC(C)=O + [H], 91.9
- C-C: CO[C]=O + C[CH]CC(C)=O, 93.5
- C-H: COC(=O)C(C)[CH]C(C)=O + [H], 93.8
- C-H: [CH2]C(=O)CC(C)C(=O)OC + [H], 96.6
- C-H: [CH2]OC(=O)C(C)CC(C)=O + [H], 99.6
- C-O: C[O] + CC(=O)CC(C)[C]=O, 101.2
- C-H: [CH2]C(CC(C)=O)C(=O)OC + [H], 102.1